Relaxed molecules, calculated positions (Å). Atoms in the order of the SMILES, hydrogens last

{"atoms": ["O", "C", "C", "C", "C", "C", "C", "C", "S", "O", "C", "B", "O", "O", "H", "H", "H", "H", "H", "H", "H", "H", "H"],
 "positions": [[0.38, 0.35, 1.87], [-0.5, 0.39, 1.02], [-0.27, 0.24, -0.42], [0.98, 0.07, -0.89], [1.35, -0.06, -2.28], [2.63, -0.17, -2.76], [2.68, -0.26, -4.18], [1.44, -0.23, -4.74], [0.21, -0.08, -3.57], [-1.78, 0.57, 1.29], [-2.14, 0.88, 2.67], [-2.03, -0.35, 3.68], [-0.93, -1.12, 3.8], [-3.12, -0.59, 4.46], [-1.14, 0.29, -1.07], [1.79, 0.04, -0.17], [3.5, -0.18, -2.12], [3.6, -0.35, -4.75], [1.18, -0.28, -5.79], [-3.16, 1.24, 2.6], [-1.5, 1.7, 3.01], [-0.21, -0.77, 3.25], [-2.96, -1.3, 5.08]]}

Bonds of each atom but hydrogen, with their lengths:
O1: C2 1.22
C2: O1 1.22, C3 1.47, O10 1.32
C3: C2 1.47, C4 1.35, H15 1.09
C4: C3 1.35, C5 1.44, H16 1.08
C5: C4 1.44, C6 1.37, S9 1.72
C6: C5 1.37, C7 1.42, H17 1.08
C7: C6 1.42, C8 1.36, H18 1.09
C8: C7 1.36, S9 1.70, H19 1.08
S9: C5 1.72, C8 1.70
O10: C2 1.32, C11 1.46
C11: O10 1.46, B12 1.60, H20 1.08, H21 1.09
B12: C11 1.60, O13 1.35, O14 1.36
O13: B12 1.35, H22 0.97
O14: B12 1.36, H23 0.96

Double bonds: O1=C2, C3=C4
Aromatic bonds: C5:C6, C5:S9, C6:C7, C7:C8, C8:S9

C3=C4 E: C2 and C5 on opposite sides

SMILES: O=C(/C=C/c1cccs1)OCB(O)O

---

{"atoms": ["Br", "C", "C", "C", "C", "C", "O", "C", "C", "O", "H", "H", "H", "H", "H", "H", "H", "H", "H", "H", "H"],
 "positions": [[1.83, -2.92, 0.7], [0.83, -1.24, 0.48], [-0.25, -1.46, -0.56], [-1.0, -0.18, -0.95], [-0.13, 0.8, -1.68], [-0.35, 2.24, -1.59], [0.73, 1.62, -0.88], [0.3, -0.85, 1.82], [0.29, 0.55, 2.24], [1.24, -0.37, 2.77], [1.58, -0.52, 0.16], [-0.96, -2.2, -0.17], [0.2, -1.9, -1.45], [-1.42, 0.31, -0.07], [-1.83, -0.45, -1.6], [0.36, 0.42, -2.57], [-0.04, 2.88, -2.41], [-1.16, 2.61, -0.97], [-0.45, -1.52, 2.23], [-0.46, 0.89, 2.94], [0.7, 1.3, 1.56]]}

Bonds of each atom but hydrogen, with their lengths:
Br1: C2 1.97
C2: Br1 1.97, C3 1.52, C8 1.49, H11 1.09
C3: C2 1.52, C4 1.53, H12 1.10, H13 1.09
C4: C3 1.53, C5 1.50, H14 1.09, H15 1.09
C5: C4 1.50, C6 1.46, O7 1.43, H16 1.08
C6: C5 1.46, O7 1.43, H17 1.09, H18 1.09
O7: C5 1.43, C6 1.43
C8: C2 1.49, C9 1.46, O10 1.42, H19 1.09
C9: C8 1.46, O10 1.42, H20 1.08, H21 1.09
O10: C8 1.42, C9 1.42

C2 [C@@H]: H11, C3, C8 clockwise seen from Br1

SMILES: Br[C@@H](CC[C@H]1CO1)[C@@H]1CO1

---

{"atoms": ["O", "N", "O", "N", "C", "C", "N", "Cl", "C", "C", "H", "H", "H", "H", "H", "H", "H", "H"],
 "positions": [[-0.84, -3.02, 0.33], [-1.29, -2.02, -0.21], [-2.37, -1.93, -0.76], [-0.46, -0.9, -0.26], [-1.18, 0.36, -0.45], [-0.16, 1.46, -0.69], [0.76, 1.5, 0.44], [1.87, 2.81, 0.18], [1.52, 0.26, 0.5], [0.56, -0.88, 0.78], [-1.78, 0.59, 0.44], [-1.83, 0.26, -1.3], [-0.68, 2.41, -0.76], [0.37, 1.28, -1.63], [2.05, 0.08, -0.44], [2.24, 0.33, 1.31], [1.1, -1.83, 0.76], [0.1, -0.75, 1.77]]}

Bonds of each atom but hydrogen, with their lengths:
O1: N2 1.22
N2: O1 1.22, O3 1.22, N4 1.39
O3: N2 1.22
N4: N2 1.39, C5 1.46, C10 1.46
C5: N4 1.46, C6 1.52, H11 1.10, H12 1.07
C6: C5 1.52, N7 1.46, H13 1.09, H14 1.09
N7: C6 1.46, Cl8 1.74, C9 1.46
Cl8: N7 1.74
C9: N7 1.46, C10 1.52, H15 1.09, H16 1.09
C10: N4 1.46, C9 1.52, H17 1.09, H18 1.10

Double bond: O1=N2

SMILES: O=[N+]([O-])N1CCN(Cl)CC1

---

{"atoms": ["C", "C", "C", "C", "C", "C", "O", "C", "C", "C", "C", "C", "C", "H", "H", "H", "H", "H", "H", "H", "H", "H", "H", "H", "H"],
 "positions": [[2.88, -1.46, 1.83], [2.1, -0.97, 0.86], [1.64, -1.77, -0.26], [0.88, -1.33, -1.28], [0.4, 0.09, -1.42], [-0.26, 0.33, -2.77], [-0.44, -0.52, -3.61], [-0.59, 0.54, -0.36], [-1.61, -0.31, 0.06], [-2.55, 0.13, 0.99], [-2.48, 1.42, 1.5], [-1.47, 2.28, 1.07], [-0.54, 1.84, 0.14], [3.2, -0.85, 2.66], [3.21, -2.49, 1.82], [1.78, 0.06, 0.91], [1.94, -2.82, -0.26], [0.6, -2.01, -2.07], [1.25, 0.78, -1.39], [-0.6, 1.36, -2.93], [-1.66, -1.32, -0.32], [-3.33, -0.54, 1.32], [-3.21, 1.76, 2.22], [-1.42, 3.29, 1.46], [0.25, 2.51, -0.18]]}

Bonds of each atom but hydrogen, with their lengths:
C1: C2 1.34, H14 1.08, H15 1.08
C2: C1 1.34, C3 1.45, H16 1.08
C3: C2 1.45, C4 1.35, H17 1.09
C4: C3 1.35, C5 1.51, H18 1.08
C5: C4 1.51, C6 1.52, C8 1.52, H19 1.10
C6: C5 1.52, O7 1.21, H20 1.10
O7: C6 1.21
C8: C5 1.52, C9 1.39, C13 1.39
C9: C8 1.39, C10 1.39, H21 1.08
C10: C9 1.39, C11 1.39, H22 1.08
C11: C10 1.39, C12 1.39, H23 1.08
C12: C11 1.39, C13 1.39, H24 1.08
C13: C8 1.39, C12 1.39, H25 1.08

Double bonds: C1=C2, C3=C4, C6=O7
Aromatic bonds: C8:C9, C8:C13, C9:C10, C10:C11, C11:C12, C12:C13

C5 [C@@H]: H19, C6, C8 clockwise seen from C4
C3=C4 Z: C2 and C5 on the same side

SMILES: C=C/C=C\[C@@H](C=O)c1ccccc1

---

{"atoms": ["C", "N", "C", "C", "C", "C", "C", "C", "F", "C", "O", "H", "H", "H", "H", "H", "H", "H", "H", "H", "H", "H", "H", "H", "H"],
 "positions": [[-1.94, 2.19, -0.03], [-1.51, 0.9, -0.55], [-2.24, -0.18, 0.1], [-0.07, 0.74, -0.53], [0.48, -0.33, -1.48], [1.9, -0.6, -0.96], [1.8, -0.5, 0.57], [1.63, -1.83, 1.27], [0.55, -2.52, 0.71], [0.57, 0.37, 0.81], [0.16, 0.68, 1.91], [-1.43, 2.99, -0.57], [-1.74, 2.31, 1.04], [-3.01, 2.3, -0.2], [-3.29, -0.09, -0.15], [-1.89, -1.15, -0.27], [-2.13, -0.17, 1.19], [0.37, 1.7, -0.81], [-0.12, -1.24, -1.4], [0.45, 0.0, -2.51], [2.28, -1.57, -1.29], [2.58, 0.17, -1.34], [2.67, -0.02, 1.02], [1.42, -1.68, 2.32], [2.51, -2.46, 1.14]]}

Bonds of each atom but hydrogen, with their lengths:
C1: N2 1.46, H12 1.09, H13 1.10, H14 1.09
N2: C1 1.46, C3 1.46, C4 1.45
C3: N2 1.46, H15 1.08, H16 1.10, H17 1.10
C4: N2 1.45, C5 1.53, C10 1.53, H18 1.09
C5: C4 1.53, C6 1.54, H19 1.09, H20 1.08
C6: C5 1.54, C7 1.54, H21 1.09, H22 1.10
C7: C6 1.54, C8 1.51, C10 1.53, H23 1.09
C8: C7 1.51, F9 1.40, H24 1.08, H25 1.09
F9: C8 1.40
C10: C4 1.53, C7 1.53, O11 1.21
O11: C10 1.21

Double bond: C10=O11

C7 [C@H]: H23, C8, C10 anticlockwise seen from C6

SMILES: CN(C)[C@@H]1CC[C@H](CF)C1=O

---

{"atoms": ["C", "C", "C", "C", "C", "C", "C", "O", "C", "C", "C", "H", "H", "H", "H", "H", "H", "H", "H", "H", "H", "H", "H"],
 "positions": [[3.37, 2.49, 0.35], [3.0, 1.24, 0.08], [1.63, 0.76, -0.12], [0.5, 1.54, 0.19], [-0.78, 1.04, -0.02], [-0.97, -0.23, -0.55], [-2.36, -0.77, -0.79], [-2.53, -2.11, -0.38], [-2.47, -2.24, 1.02], [0.14, -1.01, -0.85], [1.42, -0.52, -0.63], [4.42, 2.74, 0.48], [2.66, 3.3, 0.43], [3.77, 0.48, -0.01], [0.63, 2.52, 0.62], [-1.63, 1.65, 0.24], [-2.58, -0.76, -1.86], [-3.1, -0.12, -0.29], [-2.65, -3.29, 1.25], [-1.49, -1.95, 1.42], [-3.24, -1.63, 1.51], [0.0, -2.01, -1.24], [2.28, -1.14, -0.86]]}

Bonds of each atom but hydrogen, with their lengths:
C1: C2 1.33, H12 1.09, H13 1.08
C2: C1 1.33, C3 1.47, H14 1.09
C3: C2 1.47, C4 1.41, C11 1.39
C4: C3 1.41, C5 1.39, H15 1.08
C5: C4 1.39, C6 1.39, H16 1.08
C6: C5 1.39, C7 1.51, C10 1.39
C7: C6 1.51, O8 1.41, H17 1.09, H18 1.10
O8: C7 1.41, C9 1.41
C9: O8 1.41, H19 1.09, H20 1.10, H21 1.10
C10: C6 1.39, C11 1.39, H22 1.08
C11: C3 1.39, C10 1.39, H23 1.08

Double bond: C1=C2
Aromatic bonds: C3:C4, C3:C11, C4:C5, C5:C6, C6:C10, C10:C11

SMILES: C=Cc1ccc(COC)cc1